# Enthalpies of homolysis of COC(=O)C(C)CS, calculated (isolated molecules, 298.15 K, ±0.5 kcal/mol)

bond: radicals formed, enthalpy of homolysis (kcal/mol)
- C-S: [CH2]C(C)C(=O)OC + [SH] (sulfanyl radical), 76.1
- C-C: C[CH]C(=O)OC + [CH2]S, 76.9
- C-C: COC(=O)[CH]CS + [CH3] (methyl radical), 82.9
- S-H: COC(=O)C(C)C[S] + [H] (hydrogen atom), 87.8
- C-O: [CH3] (methyl radical) + CC(CS)C([O])=O, 88.4
- C-H: COC(=O)[C](C)CS + [H] (hydrogen atom), 90.0
- C-C: CO[C]=O + C[CH]CS, 91.7
- C-H: COC(=O)C(C)[CH]S + [H] (hydrogen atom), 96.1
- C-H: [CH2]OC(=O)C(C)CS + [H] (hydrogen atom), 99.5
- C-O: C[O] (methoxy radical) + CC([C]=O)CS, 101.1
- C-H: [CH2]C(CS)C(=O)OC + [H] (hydrogen atom), 102.2